Conformers (calculated, gas phase, atoms numbered as in the SMILES, hydrogens last, ±0.4 kJ/mol)

O=[N+]([O-])c1ccc(C[C@H](O)[C@@H](O)[C@H]2CO2)cc1

conformer	shape	ΔE (kJ/mol)
1	O1-N2-C4-C5 -179°; C6-C7-C8-C9 78°; C7-C8-C9-O10 -176°; C8-C9-O10-H23 -175°; C8-C9-C11-O12 67°; hydrogen bond O10-H···O15 2.03 Å; hydrogen bond O12-H···O10 2.16 Å	0.0
2	O1-N2-C4-C5 -1°; C6-C7-C8-C9 -82°; C7-C8-C9-O10 -63°; C8-C9-O10-H23 61°; C8-C9-C11-O12 -64°; hydrogen bond O12-H···O15 2.11 Å	6.2
3	O1-N2-C4-C5 179°; C6-C7-C8-C9 -94°; C7-C8-C9-O10 -63°; C8-C9-O10-H23 -164°; C8-C9-C11-O12 168°; hydrogen bond O10-H···O12 2.14 Å; hydrogen bond O12-H···O15 2.13 Å	6.4
4	O1-N2-C4-C5 2°; C6-C7-C8-C9 -76°; C7-C8-C9-O10 64°; C8-C9-O10-H23 -180°; C8-C9-C11-O12 76°; hydrogen bond O10-H···O15 2.04 Å; hydrogen bond O12-H···O10 2.12 Å	7.6
5	O1-N2-C4-C5 1°; C6-C7-C8-C9 -121°; C7-C8-C9-O10 -168°; C8-C9-O10-H23 -167°; C8-C9-C11-O12 171°; hydrogen bond O10-H···O12 2.12 Å	8.2

O=[N+]([O-])c1ccc(C[C@H](O)[C@@H](O)[C@@H]2CO2)cc1

conformer	shape	ΔE (kJ/mol)
1	O1-N2-C4-C5 179°; C6-C7-C8-C9 76°; C7-C8-C9-O10 -173°; C8-C9-O10-H23 -75°; C8-C9-C11-O12 67°; hydrogen bond O10-H···O12 2.26 Å; hydrogen bond O12-H···O15 2.16 Å	0.0
2	O1-N2-C4-C5 3°; C6-C7-C8-C9 -86°; C7-C8-C9-O10 56°; C8-C9-O10-H23 -51°; C8-C9-C11-O12 177°; hydrogen bond O12-H···O10 2.14 Å	3.0
3	O1-N2-C4-C5 -1°; C6-C7-C8-C9 81°; C7-C8-C9-O10 -64°; C8-C9-O10-H23 -170°; C8-C9-C11-O12 174°; hydrogen bond O10-H···O12 2.18 Å; hydrogen bond O12-H···O15 2.18 Å	3.5
4	O1-N2-C4-C5 -2°; C6-C7-C8-C9 -123°; C7-C8-C9-O10 -167°; C8-C9-O10-H23 -169°; C8-C9-C11-O12 172°; hydrogen bond O10-H···O12 2.14 Å; hydrogen bond O12-H···O15 2.10 Å	4.3
5	O1-N2-C4-C5 1°; C6-C7-C8-C9 -74°; C7-C8-C9-O10 62°; C8-C9-O10-H23 -167°; C8-C9-C11-O12 172°; hydrogen bond O10-H···O12 2.11 Å	5.0

O=[N+]([O-])c1ccc(C[C@H](O)[C@H](O)CF)cc1

conformer	shape	ΔE (kJ/mol)
1	O1-N2-C4-C5 -179°; C6-C7-C8-C9 -88°; C7-C8-C9-O10 61°; C8-C9-O10-H22 -54°; C8-C9-C11-O12 -52°	0.0
2	O1-N2-C4-C5 0°; C6-C7-C8-C9 -82°; C7-C8-C9-O10 -64°; C8-C9-O10-H22 58°; C8-C9-C11-O12 -61°	0.2
3	O1-N2-C4-C5 180°; C6-C7-C8-C9 -84°; C7-C8-C9-O10 -62°; C8-C9-O10-H22 59°; C8-C9-C11-O12 -57°	1.6
4	O1-N2-C4-C5 0°; C6-C7-C8-C9 95°; C7-C8-C9-O10 63°; C8-C9-O10-H22 67°; C8-C9-C11-O12 -56°	4.8
5	O1-N2-C4-C5 180°; C6-C7-C8-C9 -82°; C7-C8-C9-O10 -64°; C8-C9-O10-H22 65°; C8-C9-C11-O12 -179°; hydrogen bond O12-H···O10 2.17 Å	4.9

OB(O)[C@H](O)[C@H](O)CBr

conformer	shape	ΔE (kJ/mol)
1	H10-O1-B2-O3 -1°; O1-B2-O3-H11 175°; O1-B2-C4-O5 -17°; B2-C4-O5-H13 13°; B2-C4-C6-O7 -59°; hydrogen bond O3-H···O7 1.94 Å; hydrogen bond O5-H···O1 2.16 Å	0.0
2	H10-O1-B2-O3 -178°; O1-B2-O3-H11 179°; O1-B2-C4-O5 -178°; B2-C4-O5-H13 -174°; B2-C4-C6-O7 177°; hydrogen bond O3-H···O5 2.12 Å	13.0
3	H10-O1-B2-O3 4°; O1-B2-O3-H11 179°; O1-B2-C4-O5 -175°; B2-C4-O5-H13 179°; B2-C4-C6-O7 -174°; hydrogen bond O3-H···O5 2.19 Å	13.2
4	H10-O1-B2-O3 -1°; O1-B2-O3-H11 5°; O1-B2-C4-O5 44°; B2-C4-O5-H13 -35°; B2-C4-C6-O7 -49°	33.2

OB(O)[C@H](O)[C@H](O)CC(F)(F)F

conformer	shape	ΔE (kJ/mol)
1	H13-O1-B2-O3 -179°; O1-B2-O3-H14 -2°; O1-B2-C4-O5 -7°; B2-C4-O5-H16 -179°; B2-C4-C6-O7 -180°; hydrogen bond O1-H···O5 2.15 Å	0.0
2	H13-O1-B2-O3 2°; O1-B2-O3-H14 179°; O1-B2-C4-O5 180°; B2-C4-O5-H16 165°; B2-C4-C6-O7 54°; hydrogen bond O3-H···O5 2.12 Å	11.0
3	H13-O1-B2-O3 -174°; O1-B2-O3-H14 0°; O1-B2-C4-O5 -168°; B2-C4-O5-H16 4°; B2-C4-C6-O7 61°; hydrogen bond O5-H···O3 2.10 Å; hydrogen bond O7-H···O5 2.23 Å	12.4
4	H13-O1-B2-O3 1°; O1-B2-O3-H14 172°; O1-B2-C4-O5 -152°; B2-C4-O5-H16 152°; B2-C4-C6-O7 -53°; hydrogen bond O3-H···O5 2.22 Å	28.0
5	H13-O1-B2-O3 -1°; O1-B2-O3-H14 1°; O1-B2-C4-O5 174°; B2-C4-O5-H16 11°; B2-C4-C6-O7 -163°; hydrogen bond O5-H···O3 2.15 Å	37.8

OB(O)[C@H](O)[C@@H](O)CC(F)(F)F

conformer	shape	ΔE (kJ/mol)
1	H13-O1-B2-O3 -1°; O1-B2-O3-H14 180°; O1-B2-C4-O5 -6°; B2-C4-O5-H16 14°; B2-C4-C6-O7 60°; hydrogen bond O5-H···O1 2.13 Å; hydrogen bond O7-H···O5 2.27 Å	0.0
2	H13-O1-B2-O3 180°; O1-B2-O3-H14 2°; O1-B2-C4-O5 -5°; B2-C4-O5-H16 155°; B2-C4-C6-O7 60°; hydrogen bond O1-H···O5 2.17 Å	0.2
3	H13-O1-B2-O3 -3°; O1-B2-O3-H14 179°; O1-B2-C4-O5 -89°; B2-C4-O5-H16 141°; B2-C4-C6-O7 58°; hydrogen bond O3-H···O7 1.96 Å	1.4
4	H13-O1-B2-O3 3°; O1-B2-O3-H14 -2°; O1-B2-C4-O5 178°; B2-C4-O5-H16 10°; B2-C4-C6-O7 58°; hydrogen bond O5-H···O3 2.14 Å	10.0
5	H13-O1-B2-O3 179°; O1-B2-O3-H14 177°; O1-B2-C4-O5 -8°; B2-C4-O5-H16 154°; B2-C4-C6-O7 57°; hydrogen bond O1-H···O5 2.12 Å	15.1